## Reaction thermochemistry (calculated, isolated molecules, 298.15 K, from a machine-learned potential, ±2 kJ/mol)

reaction,heat of reaction (kJ/mol),ΔG (kJ/mol),log10 K
C#CC=CCC(N)=O + hydrogen bromide (Br) -> C#CCC(Br)CC(N)=O,-60.4,-17.0,3.0
C#CC=CCC(N)=O + bromine (BrBr) -> C#CC(Br)C(Br)CC(N)=O,-95.0,-48.5,8.5